Tautomers, computed (isolated molecules, 298.15 K, machine-learned potential, ±0.015 eV)

tautomer A: tautomer B; ΔH (A to B) (eV); ΔG (A to B) (eV)
O=C1OCCC1=CO: O=CC1CCOC1=O; 0.035; 0.003
O=CC1=C(O)OCC1: O=CC1CCOC1=O; -0.341; -0.374
O=CC1C=C(O)OC1: O=CC1COC(=O)C1; -0.949; -0.939
O=C1CC(=CO)CO1: O=CC1COC(=O)C1; -0.328; -0.324
OC=C1C=C(O)OC1: O=CC1COC(=O)C1; -1.135; -1.103
C=C(O)C1(C)OCCO1: CC(=O)C1(C)OCCO1; -0.391; -0.420
C=C(C=C(O)O)C1CO1: C=C(CC(=O)O)C1CO1; -0.818; -0.843
CC(N)=C1CO1: C=C(N)C1CO1; -0.509; -0.469
CC(=N)C1CO1: C=C(N)C1CO1; 0.104; 0.129
acetyloxirane (CC(=O)C1CO1): C=C(O)C1CO1; 0.416; 0.454
CC(O)=C1CO1: C=C(O)C1CO1; -0.503; -0.461
CC(=S)C1CO1: C=C(S)C1CO1; 0.142; 0.135
CC(S)=C1CO1: C=C(S)C1CO1; -0.287; -0.265
C#CC(O)=C1CO1: C#CC(=O)C1CO1; -0.783; -0.772